Heats of reaction, computed (isolated molecules, 298.15 K, ±2 to 4 kJ/mol)

reaction: type, reaction enthalpy (kJ/mol), Gibbs energy of reaction (kJ/mol), log10 K
CC[SiH3] + O=C[N+](=O)[O-] = O=C(C[SiH3])[N+](=O)[O-] + C (methane): reverse of the exchange of groups with methane, -57, -49, 8.6
O=C(C([SiH3])Cl)[N+](=O)[O-] + Cl (hydrogen chloride) = O=C(C[SiH3])[N+](=O)[O-] + ClCl (chlorine): reverse of the chlorination of a saturated carbon, 89, 86, -15.0
CC(=O)[N+](=O)[O-] + C[SiH3] = O=C(C[SiH3])[N+](=O)[O-] + C (methane): reverse of the exchange of groups with methane, -6, -1, 0.2
O=C(O)C[SiH3] + O=[NH+][O-] = O=C(C[SiH3])[N+](=O)[O-] + O (water): reverse of the hydrolysis of the C(=O)-N bond, 35, 37, -6.5
NC(=O)C[SiH3] + 2 O (water) = O=C(C[SiH3])[N+](=O)[O-] + 3 [H][H] (hydrogen): reverse of the reduction of the nitro group with hydrogen, 524, 509, -89.2
O=C(Cc1ccccc1)CC1(Cl)CC1 + Cl (hydrogen chloride) = O=C(Cc1ccccc1)CC1CC1 + ClCl (chlorine): reverse of the chlorination of a saturated carbon, 123, 118, -20.7
CC(C)CC(=O)Cc1ccccc1 = O=C(Cc1ccccc1)CC1CC1 + [H][H] (hydrogen): reverse of the opening of the three-membered ring with hydrogen, 161, 127, -22.2
OC(O)(Cc1ccccc1)CC1CC1 = O=C(Cc1ccccc1)CC1CC1 + O (water): reverse of the hydration of the carbonyl group, 31, -19, 3.4
COC(O)(Cc1ccccc1)CC1CC1 = O=C(Cc1ccccc1)CC1CC1 + CO (methanol): reverse of the addition of methanol to the carbonyl group, 41, -15, 2.7
O=C(Cc1ccccc1[N+](=O)[O-])CC1CC1 + O (water) = O=C(Cc1ccccc1)CC1CC1 + O[N+](=O)[O-] (nitric acid): reverse of the nitration of the aromatic ring with nitric acid, 122, 114, -20.0
CC(=O)CC1CC1 ((2-oxopropyl)cyclopropane) + Cc1ccccc1 (toluene) = O=C(Cc1ccccc1)CC1CC1 + C (methane): reverse of the exchange of groups with methane, -12, 4, -0.8
CCCCC(=O)Cc1ccccc1 = O=C(Cc1ccccc1)CC1CC1 + [H][H] (hydrogen): reverse of the opening of the three-membered ring with hydrogen, 155, 120, -21.1
O=C(CC1CC1)C(Cl)c1ccccc1 + Cl (hydrogen chloride) = O=C(Cc1ccccc1)CC1CC1 + ClCl (chlorine): reverse of the chlorination of a saturated carbon, 115, 112, -19.6
O=C(Cc1cccc([N+](=O)[O-])c1)Oc1ccccc1 + O (water) = O=C(Cc1ccccc1)Oc1ccccc1 + O[N+](=O)[O-] (nitric acid): reverse of the nitration of the aromatic ring with nitric acid, 126, 118, -20.8
O=C(Cc1ccc(Cl)cc1)Oc1ccccc1 + Cl (hydrogen chloride) = O=C(Cc1ccccc1)Oc1ccccc1 + ClCl (chlorine): reverse of the chlorination of the aromatic ring, 122, 120, -21.0
O=C(Cc1cccc(Cl)c1)Oc1ccccc1 + Cl (hydrogen chloride) = O=C(Cc1ccccc1)Oc1ccccc1 + ClCl (chlorine): reverse of the chlorination of the aromatic ring, 122, 119, -20.8
CCc1ccccc1 (ethylbenzene) + O=COc1ccccc1 = O=C(Cc1ccccc1)Oc1ccccc1 + C (methane): reverse of the exchange of groups with methane, -39, -26, 4.6
O=C(Oc1ccccc1)C(Cl)c1ccccc1 + Cl (hydrogen chloride) = O=C(Cc1ccccc1)Oc1ccccc1 + ClCl (chlorine): reverse of the chlorination of a saturated carbon, 105, 102, -17.9
O=C(Cc1ccccc1)Oc1cccc([N+](=O)[O-])c1 + O (water) = O=C(Cc1ccccc1)Oc1ccccc1 + O[N+](=O)[O-] (nitric acid): reverse of the nitration of the aromatic ring with nitric acid, 125, 117, -20.6
CC(=O)Oc1ccccc1 (phenyl acetate) + Cc1ccccc1 (toluene) = O=C(Cc1ccccc1)Oc1ccccc1 + C (methane): reverse of the exchange of groups with methane, -7, 10, -1.7
O=C(O)Cc1ccccc1 (carboxymethylbenzene) + Oc1ccccc1 (phenol) = O=C(Cc1ccccc1)Oc1ccccc1 + O (water): reverse of the hydrolysis of the C(=O)-O bond, 6, 14, -2.5
O=C(Cc1sccc1Cl)C(F)F + Cl (hydrogen chloride) = O=C(Cc1cccs1)C(F)F + ClCl (chlorine): reverse of the chlorination of the aromatic ring, 121, 118, -20.6
OC(Cc1cccs1)C(F)F = O=C(Cc1cccs1)C(F)F + [H][H] (hydrogen): reverse of the hydrogenation of the C=O bond, 95, 56, -9.7
OC(O)(Cc1cccs1)C(F)F = O=C(Cc1cccs1)C(F)F + O (water): reverse of the hydration of the carbonyl group, 52, 0, -0.0
CC(=O)Cc1cccs1 (2-(2-oxopropyl)thiophene) + FCF = O=C(Cc1cccs1)C(F)F + C (methane): reverse of the exchange of groups with methane, 1, 9, -1.6
O=C(Cc1ccc([N+](=O)[O-])s1)C(F)F + O (water) = O=C(Cc1cccs1)C(F)F + O[N+](=O)[O-] (nitric acid): reverse of the nitration of the aromatic ring with nitric acid, 110, 103, -18.1
ON=C(Cc1cccs1)C(F)F + O (water) = O=C(Cc1cccs1)C(F)F + NO (hydroxylamine): reverse of the oxime formation, 62, 53, -9.4
O=C(Cc1cccs1)C(F)(F)Cl + Cl (hydrogen chloride) = O=C(Cc1cccs1)C(F)F + ClCl (chlorine): reverse of the chlorination of a saturated carbon, 119, 113, -19.8
O=C(Cc1cc(Cl)cs1)C(F)F + Cl (hydrogen chloride) = O=C(Cc1cccs1)C(F)F + ClCl (chlorine): reverse of the chlorination of the aromatic ring, 115, 113, -19.8